Electron affinities of radicals, calculated (isolated molecules, 298.15 K, machine-learned potential, ±2 kJ/mol)

radical: anion; electron affinity (kJ/mol)
- Cc1ccc(C(=O)O[O])cc1: Cc1ccc(C(=O)O[O-])cc1; 226.1
- [CH2]S(=O)(=O)c1ccc(SC)cc1: [CH2-]S(=O)(=O)c1ccc(SC)cc1; 233.4
- [CH2]S(=O)(=O)c1ccc(N[N+](=O)[O-])cc1: [CH2-]S(=O)(=O)c1ccc(N[N+](=O)[O-])cc1; 257.4
- [CH2]S(=O)(=O)c1ccc([N+](=O)[O-])cc1: [CH2-]S(=O)(=O)c1ccc([N+](=O)[O-])cc1; 279.7